Isomers of C7H12NOP, computed (isolated molecules, 298.15 K, ±0.8 kJ/mol)

| isomer | relative enthalpy (kJ/mol) |
| --- | --- |
| CP(C)/C=C\C=N/[C@H]1CO1 | 25 |
| CP(C)/C=C/C=N\[C@H]1CO1 | 16 |
| CP(C)/C=C\C=N\[C@H]1CO1 | 7 |
| CP(C)/C=C/C=N/[C@H]1CO1 | 0 |